## Calculated enthalpies of isomers (gas phase, 298.15 K)

### C8H15NOS3 (±0.02 eV)

isomer,relative enthalpy (eV)
CS[C@H]1CS[C@]2(NO)SCCC[C@H]12,0.000
CSC/C(=N/O)[C@H]1CCSC[C@@H]1S,0.104

### C16H19NS (±0.03 eV)

isomer,relative enthalpy (eV)
c1cc2cc(CCC[C@H]3CCCS3)ccc2cn1,0.000
CSc1cc(Cc2ccccc2)cc(N(C)C)c1,0.710
CSc1ccc(N(C)C)c(Cc2ccccc2)c1,0.802
C=C[C@H](S/C=C/c1ccc(C#N)cc1)C(C)(C)C,1.422

### C5H11N5O2Si (±0.01 eV)

isomer,relative enthalpy (eV)
C[Si](C)(C)O/N=C(\N)c1nnno1,0.000
C[Si](C)(C)O/N=C(/N)c1nnno1,0.321

### C11H16BNO5S (±0.04 eV)

isomer,relative enthalpy (eV)
CC(=O)c1c(C(C)C)cnc(B(O)O)c1S(C)(=O)=O,0.000
O=S(=O)(c1ccnc(B(O)O)c1)[C@H]1CCCCCO1,0.375

### C4H7BrO2S (±0.008 eV)

isomer,relative enthalpy (eV)
C[S@](=O)/C=C(\O)CBr,0.000
C[S@](=O)/C=C(/O)CBr,0.292

### C6H13N3O3S (±0.02 eV)

isomer,relative enthalpy (eV)
CC(=O)N[C@H](N)C(=O)NC[S@@](C)=O,0.000
CS(=O)(=O)N1CCN(C(N)=O)CC1,0.004
CN(C)C[C@H](S)C(=O)NC[N+](=O)[O-],3.006

### C11H8ClNO2 (±0.011 eV)

isomer,relative enthalpy (eV)
N#C[C@H]1COC(=O)[C@@H]1c1ccc(Cl)cc1,0.000
N#C[C@H]1COC(=O)[C@H]1c1ccc(Cl)cc1,0.051

### C5H3N3S (±0.018 eV)

isomer,relative enthalpy (eV)
c1ncc2ncsc2n1,0.000
c1cnc2scnc2n1,0.136
N#Cc1ncc(S)cn1,0.673
c1cnc2nnsc2c1,0.806
c1cc2scnc2nn1,0.996
c1nncc2sncc12,1.188
N#Cc1ccc(S)nn1,1.448
C#Cn1nnc2c1SC2,4.976